Bond lengths and angles of O=C(Nc1nnon1)[C@H]1CCCC[C@@H]2[C@@H](CC[C@H]2F)C1, computed (isolated molecules, atoms numbered as in the SMILES, hydrogens last)

bond: length (Å)
O1=C2: 1.209
C2-N3: 1.401
N3-C4: 1.364
C4:N5: 1.385
N5:N6: 1.255
N6:O7: 1.371
O7:N8: 1.373
C2-C9: 1.509
C9-C10: 1.546
C10-C11: 1.536
C11-C12: 1.529
C12-C13: 1.529
C13-C14: 1.536
C14-C15: 1.544
C15-C16: 1.548
C16-C17: 1.541
C17-C18: 1.516
C18-F19: 1.401
C15-C20: 1.521
N8:C4: 1.302
C20-C9: 1.524
C18-C14: 1.521

angle: value (degrees)
O1-C2-N3: 117.3
O1-C2-C9: 124.5
N3-C2-C9: 118.1
C2-N3-C4: 131.3
N3-C4-N5: 118.6
N3-C4-N8: 129.4
N5-C4-N8: 112.0
C4-N5-N6: 106.8
N5-N6-O7: 108.7
N6-O7-N8: 109.2
O7-N8-C4: 103.2
C2-C9-C10: 107.5
C2-C9-C20: 108.8
C10-C9-C20: 115.2